**Bond lengths and angles (calculated, isolated molecules, atoms numbered as in the SMILES, hydrogens last)**

CS[C@H]1[C@@H](CCCc2ccccc2)[C@@H]1N(C)c1ccnnc1C:

bond: length (Å)
- C1-S2: 1.802
- S2-C3: 1.771
- C3-C4: 1.518
- C4-C5: 1.507
- C5-C6: 1.526
- C6-C7: 1.530
- C7-C8: 1.504
- C8:C9: 1.396
- C9:C10: 1.389
- C10:C11: 1.392
- C11:C12: 1.390
- C12:C13: 1.392
- C4-C14: 1.500
- C14-N15: 1.433
- N15-C16: 1.461
- N15-C17: 1.407
- C17:C18: 1.383
- C18:C19: 1.391
- C19:N20: 1.326
- N20:N21: 1.334
- N21:C22: 1.331
- C22-C23: 1.499
- C14-C3: 1.499
- C22:C17: 1.416
- C13:C8: 1.394

angle: value (degrees)
- C1-S2-C3: 99.4
- S2-C3-C4: 122.7
- S2-C3-C14: 117.5
- C4-C3-C14: 59.6
- C3-C4-C5: 122.7
- C3-C4-C14: 59.6
- C5-C4-C14: 119.7
- C4-C5-C6: 112.6
- C5-C6-C7: 113.5
- C6-C7-C8: 112.0
- C7-C8-C9: 120.5
- C7-C8-C13: 121.0
- C9-C8-C13: 118.5
- C8-C9-C10: 120.9

COc1cc(O)cc(SCc2cc(F)ccc2NO)c1:

bond: length (Å)
- C1-O2: 1.418
- O2-C3: 1.354
- C3:C4: 1.394
- C4:C5: 1.384
- C5-O6: 1.363
- C5:C7: 1.395
- C7:C8: 1.390
- C8-S9: 1.771
- S9-C10: 1.834
- C10-C11: 1.495
- C11:C12: 1.390
- C12:C13: 1.383
- C13-F14: 1.345
- C13:C15: 1.379
- C15:C16: 1.393
- C16:C17: 1.390
- C17-N18: 1.415
- N18-O19: 1.422
- C8:C20: 1.395
- C20:C3: 1.394
- C17:C11: 1.405

angle: value (degrees)
- C1-O2-C3: 116.8
- O2-C3-C4: 115.6
- O2-C3-C20: 123.8
- C4-C3-C20: 120.6
- C3-C4-C5: 119.6
- C4-C5-O6: 117.1
- C4-C5-C7: 120.9
- O6-C5-C7: 122.0
- C5-C7-C8: 118.8
- C7-C8-S9: 119.0
- C7-C8-C20: 121.3
- S9-C8-C20: 119.7
- C8-S9-C10: 100.1
- S9-C10-C11: 113.8

CCO[C@H](C(F)(F)F)[C@](NC)(c1nc(CC)co1)S(N)(=O)=O:

bond: length (Å)
- C1-C2: 1.507
- C2-O3: 1.437
- O3-C4: 1.401
- C4-C5: 1.538
- C5-F6: 1.333
- C5-F7: 1.332
- C5-F8: 1.338
- C4-C9: 1.540
- C9-N10: 1.427
- N10-C11: 1.459
- C9-C12: 1.500
- C12:N13: 1.291
- N13:C14: 1.394
- C14-C15: 1.488
- C15-C16: 1.526
- C14:C17: 1.351
- C17:O18: 1.372
- C9-S19: 1.883
- S19-N20: 1.634
- S19=O21: 1.431
- S19=O22: 1.427
- O18:C12: 1.347

angle: value (degrees)
- C1-C2-O3: 107.4
- C2-O3-C4: 113.8
- O3-C4-C5: 111.1
- O3-C4-C9: 109.7
- C5-C4-C9: 112.9
- C4-C5-F6: 110.9
- C4-C5-F7: 113.6
- C4-C5-F8: 109.9
- F6-C5-F7: 107.9
- F6-C5-F8: 107.1
- F7-C5-F8: 107.1
- C4-C9-N10: 111.5
- C4-C9-C12: 115.2
- C4-C9-S19: 105.7

O[C@H](c1ncno1)c1ccccc1Cl:

bond: length (Å)
- O1-C2: 1.406
- C2-C3: 1.501
- C3:N4: 1.296
- N4:C5: 1.374
- C5:N6: 1.299
- N6:O7: 1.406
- C2-C8: 1.516
- C8:C9: 1.393
- C9:C10: 1.388
- C10:C11: 1.391
- C11:C12: 1.388
- C12:C13: 1.390
- C13-Cl14: 1.734
- O7:C3: 1.328
- C13:C8: 1.393

angle: value (degrees)
- O1-C2-C3: 108.8
- O1-C2-C8: 110.8
- C3-C2-C8: 110.6
- C2-C3-N4: 125.1
- C2-C3-O7: 120.6
- N4-C3-O7: 114.2
- C3-N4-C5: 101.5
- N4-C5-N6: 115.1
- C5-N6-O7: 103.0
- N6-O7-C3: 106.1
- C2-C8-C9: 119.5
- C2-C8-C13: 122.2
- C9-C8-C13: 118.3
- C8-C9-C10: 121.0

CN(C)c1cccc(CO)c1C(F)(F)F:

bond: length (Å)
- C1-N2: 1.448
- N2-C3: 1.457
- N2-C4: 1.405
- C4:C5: 1.400
- C5:C6: 1.384
- C6:C7: 1.386
- C7:C8: 1.391
- C8-C9: 1.522
- C9-O10: 1.416
- C8:C11: 1.407
- C11-C12: 1.511
- C12-F13: 1.328
- C12-F14: 1.344
- C12-F15: 1.352
- C11:C4: 1.415

angle: value (degrees)
- C1-N2-C3: 110.7
- C1-N2-C4: 116.8
- C3-N2-C4: 115.5
- N2-C4-C5: 120.3
- N2-C4-C11: 121.6
- C5-C4-C11: 118.1
- C4-C5-C6: 121.1
- C5-C6-C7: 120.4
- C6-C7-C8: 120.2
- C7-C8-C9: 117.4
- C7-C8-C11: 119.6
- C9-C8-C11: 123.0
- C8-C9-O10: 112.5
- C8-C11-C12: 117.2

CC(=O)Oc1nc(O)cs1:

bond: length (Å)
- C1-C2: 1.494
- C2=O3: 1.192
- C2-O4: 1.384
- O4-C5: 1.364
- C5:N6: 1.293
- N6:C7: 1.368
- C7-O8: 1.347
- C7:C9: 1.361
- C9:S10: 1.719
- S10:C5: 1.712

angle: value (degrees)
- C1-C2-O3: 127.6
- C1-C2-O4: 109.7
- O3-C2-O4: 122.7
- C2-O4-C5: 115.6
- O4-C5-N6: 122.9
- O4-C5-S10: 120.5
- N6-C5-S10: 116.6
- C5-N6-C7: 108.9
- N6-C7-O8: 118.9
- N6-C7-C9: 116.8
- O8-C7-C9: 124.3
- C7-C9-S10: 108.8
- C9-S10-C5: 88.9